# Computed tautomeric equilibria (isolated molecules, 298.15 K, machine-learned potential, ±2 kJ/mol)

tautomer A: tautomer B, ΔH (A to B) (kJ/mol), ΔG (A to B) (kJ/mol)
OC(C=CCBr)=CBr: O=C(C=CCBr)CBr, -20, -23
OC(C=CCBr)=CC(F)(F)F: O=C(C=CCBr)CC(F)(F)F, -26, -27
OC(C=CCBr)=CC1CC1: O=C(C=CCBr)CC1CC1, -35, -36
OC(C=CCBr)=CCc1ccccc1: O=C(C=CCBr)CCc1ccccc1, -31, -34
OC(C=CCBr)=CCl: O=C(C=CCBr)CCl, -16, -19
OC(C=S)C=CCBr: O=C(C=CCBr)CS, -60, -63
OC(C=CCBr)=CS: O=C(C=CCBr)CS, -14, -17
[O-][N+](O)=C=C(O)C=CCBr: O=C(C=CCBr)C[N+](=O)[O-], -188, -188
O=C(C=CCBr)C=[N+]([O-])O: O=C(C=CCBr)C[N+](=O)[O-], -7, -12
O=[N+]([O-])C=C(O)C=CCBr: O=C(C=CCBr)C[N+](=O)[O-], 12, 7
OC(C=CCC(F)(F)F)=CC1CC1: O=C(C=CCC(F)(F)F)CC1CC1, -24, -25
O=C(CC=CC(F)(F)F)CC1CC1: O=C(C=CCC(F)(F)F)CC1CC1, -14, -12
OC(=CC=CC(F)(F)F)CC1CC1: O=C(C=CCC(F)(F)F)CC1CC1, -34, -33
OC(=CC1CC1)CC=CC(F)(F)F: O=C(C=CCC(F)(F)F)CC1CC1, -48, -49
O=C(CC=CC(F)(F)F)CCc1ccccc1: O=C(C=CCC(F)(F)F)CCc1ccccc1, -11, -11
OC(=CCc1ccccc1)CC=CC(F)(F)F: O=C(C=CCC(F)(F)F)CCc1ccccc1, -55, -56
OC(C=CCC(F)(F)F)=CCc1ccccc1: O=C(C=CCC(F)(F)F)CCc1ccccc1, -39, -39
OC(=CC=CC(F)(F)F)CCc1ccccc1: O=C(C=CCC(F)(F)F)CCc1ccccc1, -33, -35
OC(=CC=CC(F)(F)F)CCl: O=C(C=CCC(F)(F)F)CCl, -26, -28
O=C(CCl)CC=CC(F)(F)F: O=C(C=CCC(F)(F)F)CCl, -14, -14
OC(C=CCC(F)(F)F)=CCl: O=C(C=CCC(F)(F)F)CCl, -25, -29
OC(=CCl)CC=CC(F)(F)F: O=C(C=CCC(F)(F)F)CCl, -39, -42
OC(=CC=CC(F)(F)F)CF: O=C(C=CCC(F)(F)F)CF, -29, -31
OC(=CF)CC=CC(F)(F)F: O=C(C=CCC(F)(F)F)CF, -51, -53
OC(C=CCC(F)(F)F)=CF: O=C(C=CCC(F)(F)F)CF, -35, -39
O=C(CF)CC=CC(F)(F)F: O=C(C=CCC(F)(F)F)CF, -13, -13
O=C(CO)CC=CC(F)(F)F: O=C(C=CCC(F)(F)F)CO, -16, -16
OCC(O)=CC=CC(F)(F)F: O=C(C=CCC(F)(F)F)CO, -38, -39
O=CC(O)CC=CC(F)(F)F: O=C(C=CCC(F)(F)F)CO, -29, -30
O=CC(O)C=CCC(F)(F)F: O=C(C=CCC(F)(F)F)CO, -21, -22